**Computed conformers of OCc1ccccc1-c1ccccc1 (gas phase, atoms numbered as in the SMILES, hydrogens last, ±0.004 eV)**

conformer: shape | energy above the lowest (eV)
- 1: H15-O1-C2-C3 67°; O1-C2-C3-C4 115°; C7-C8-C9-C10 116° | 0.000
- 2: H15-O1-C2-C3 179°; O1-C2-C3-C4 0°; C7-C8-C9-C10 90° | 0.051